**Computed isomers (gas phase, 298.15 K, from a machine-learned potential, ±3 kJ/mol)**

C10H9F3O:

isomer: ΔH relative to the lowest isomer listed (kJ/mol)
- CC(=O)Cc1ccc(C(F)(F)F)cc1: 0.0
- Oc1cccc(/C=C/CC(F)(F)F)c1: 35.1
- FC(F)(F)O/C=C\Cc1ccccc1: 71.2
- FC(F)(F)/C=C/[C@H]1C[C@@H]1c1ccco1: 197.9

C10H12ClF3OSi:

- C[Si](C)(C)c1cccc(OC(F)(F)F)c1Cl: 0.0
- C[Si](C)(C)c1cccc(Cl)c1OC(F)(F)F: 5.5
- C[Si](C)(CO)c1cccc(Cl)c1C(F)(F)F: 61.2

C10H12O3:

- CC/C(O)=C/C(=O)Cc1ccco1: 0.0
- O=C(CCO)COc1ccccc1: 3.7
- C=C[C@H](CO)O/C=C\c1ccco1: 158.8
- C=C[C@H](O/C=C/CO)c1ccco1: 190.5
- C=C[C@H](C#CC)O/C=C/C(=O)OC: 233.4
- C#CC[C@H](C=C)O/C=C\OC(C)=O: 250.5